Tautomers, computed (isolated molecules, 298.15 K, ±2 kJ/mol):

{"tautomer_a": "CC(=O)NC1CCC(CN)CC1Cl", "tautomer_b": "CC(O)=NC1CCC(CN)CC1Cl", "delta_h_a_to_b_kj_per_mol": 60.6, "delta_g_a_to_b_kj_per_mol": 61.8}
{"tautomer_a": "CC(=O)NC1CCC(CN)CC1Cl", "tautomer_b": "C=C(O)NC1CCC(CN)CC1Cl", "delta_h_a_to_b_kj_per_mol": 116.1, "delta_g_a_to_b_kj_per_mol": 120.4}